## Computed bond dissociation enthalpies (gas phase, 298.15 K, from a machine-learned potential, ±2 kJ/mol)

### N#Cc1ccc(CC=[N+]=[N-])cc1

bond	radicals formed	bond dissociation enthalpy (kJ/mol)
C-C	[C]#N + [N-]=[N+]=CCc1cc[c]cc1	560.8
C-H	N#Cc1[c]cc(CC=[N+]=[N-])cc1 + [H]	478.6
C-H	N#Cc1c[c]c(CC=[N+]=[N-])cc1 + [H]	473.9
C-H	N#Cc1ccc(C[C]=[N+]=[N-])cc1 + [H]	401.4
C-C	N#Cc1cc[c]cc1 + [CH2]C=[N+]=[N-]	353.8
C-H	N#Cc1ccc([CH]C=[N+]=[N-])cc1 + [H]	309.5
C-C	[CH2]c1ccc(C#N)cc1 + [CH]=[N+]=[N-]	303.4

### [N-]=[N+]=CCB(O)O

bond	radicals formed	bond dissociation enthalpy (kJ/mol)
B-O	[N-]=[N+]=CC[B]O + [OH]	629.1
O-H	[N-]=[N+]=CCB([O])O + [H]	474.6
C-H	[N-]=[N+]=[C]CB(O)O + [H]	391.2
C-B	[CH2]C=[N+]=[N-] + O[B]O	358.3
C-C	[CH]=[N+]=[N-] + [CH2]B(O)O	343.1
C-H	[N-]=[N+]=C[CH]B(O)O + [H]	325.0

### [N-]=[N+]=CCC=O

bond	radicals formed	bond dissociation enthalpy (kJ/mol)
C-H	[N-]=[N+]=[C]CC=O + [H]	402.6
C-H	[N-]=[N+]=CC[C]=O + [H]	371.9
C-C	[CH]=[N+]=[N-] + [CH2]C=O	326.6
C-H	[N-]=[N+]=C[CH]C=O + [H]	301.9
C-C	[CH2]C=[N+]=[N-] + [CH]=O	268.7

### [N-]=[N+]=CCCc1ccccc1

bond	radicals formed	bond dissociation enthalpy (kJ/mol)
C-H	[N-]=[N+]=CCCc1cc[c]cc1 + [H]	472.4
C-H	[N-]=[N+]=CCCc1c[c]ccc1 + [H]	470.9
C-H	[N-]=[N+]=CCCc1[c]cccc1 + [H]	470.4
C-C	[CH2]CC=[N+]=[N-] + [c]1ccccc1	433.3
C-H	[N-]=[N+]=[C]CCc1ccccc1 + [H]	400.6
C-H	[N-]=[N+]=CC[CH]c1ccccc1 + [H]	372.3
C-C	[CH]=[N+]=[N-] + [CH2]Cc1ccccc1	363.3
C-H	[N-]=[N+]=C[CH]Cc1ccccc1 + [H]	310.4
C-C	[CH2]C=[N+]=[N-] + [CH2]c1ccccc1	249.5